# Bond strengths (computed, isolated molecules, 298.15 K, some bonds left out, from a machine-learned potential, ±0.5 kcal/mol)

## CC(=O)OC(C)(N)C#N

bond: radicals formed | bond dissociation enthalpy (kcal/mol)
C-C: [CH3] (methyl radical) + CC(N)(C#N)O[C]=O | 94.2
C-O: C[C]=O (acetyl radical) + CC(N)([O])C#N | 98.9
C-O: CC([O])=O + C[C](N)C#N | 74.0
C-C: CC(=O)O[C](N)C#N + [CH3] (methyl radical) | 80.6
C-N: C[C](C#N)OC(C)=O + [NH2] (amino radical) | 83.7
C-C: C[C](N)OC(C)=O + [C]#N | 110.3
C-H: [CH2]C(=O)OC(C)(N)C#N + [H] (hydrogen atom) | 98.5
C-H: [CH2]C(N)(C#N)OC(C)=O + [H] (hydrogen atom) | 104.6
N-H: CC(=O)OC(C)([NH])C#N + [H] (hydrogen atom) | 106.2

## CN1CCOC(C=O)C1

C-N: [CH3] (methyl radical) + O=CC1C[N]CCO1 | 81.0
C-C: CN1C[CH]OCC1 + [CH]=O (formyl radical) | 80.6
C-H: [CH2]N1CCOC(C=O)C1 + [H] (hydrogen atom) | 93.6
C-H: CN1[CH]COC(C=O)C1 + [H] (hydrogen atom) | 93.1
C-H: CN1C[CH]OC(C=O)C1 + [H] (hydrogen atom) | 97.6
C-H: CN1CCOC([C]=O)C1 + [H] (hydrogen atom) | 89.8
C-H: CN1[CH]C(C=O)OCC1 + [H] (hydrogen atom) | 92.9

## CSCO[SiH3]

C-S: [CH3] (methyl radical) + [SiH3]OC[S] | 72.7
C-S: C[S] + [CH2]O[SiH3] | 70.0
C-O: [CH2]SC + [O][SiH3] | 87.9
O-Si: CSC[O] + [SiH3] | 109.3
C-H: [CH2]SCO[SiH3] + [H] (hydrogen atom) | 95.0
C-H: CS[CH]O[SiH3] + [H] (hydrogen atom) | 91.5
Si-H: CSCO[SiH2] + [H] (hydrogen atom) | 90.6

## CC#CBC[N+](=O)[O-]

C-C: [CH3] (methyl radical) + [C]#CBC[N+](=O)[O-] | 127.8
C-B: [C]#CC + [BH]C[N+](=O)[O-] | 149.0
C-B: [BH]C#CC + [CH2][N+](=O)[O-] | 100.4
C-H: [CH2]C#CBC[N+](=O)[O-] + [H] (hydrogen atom) | 89.7
B-H: CC#C[B]C[N+](=O)[O-] + [H] (hydrogen atom) | 101.9
C-H: CC#CB[CH][N+](=O)[O-] + [H] (hydrogen atom) | 94.5
C-N: [CH2]BC#CC + O=[N+][O-] | 54.4